Calculated reaction thermochemistry (gas phase, 298.15 K, ±0.02 eV):

| reaction | heat of reaction (eV) |
| --- | --- |
| O=CC(O)C(O)[N+](=O)[O-] + 3 [H][H] ⇌ NC(O)C(O)C=O + 2 O | -4.778 |
| O=CC(O)C(O)[N+](=O)[O-] + O ⇌ O=[N+]([O-])C(O)C(O)C(O)O | -0.436 |
| O=CC(O)C(O)[N+](=O)[O-] ⇌ O=CC(O)=C[N+](=O)[O-] + O | 0.276 |
| O=CC(O)C(O)[N+](=O)[O-] + C#N ⇌ N#CC(O)C(O)C(O)[N+](=O)[O-] | -0.513 |
| C#CCCP + C ⇌ C#CC + CCP | 0.087 |
| C#CCCP + [H][H] ⇌ C=CCCP | -1.736 |
| C#CCCP + ClCl ⇌ C#CCC(P)Cl + Cl | -1.196 |
| C#CCCP + ClCl ⇌ C#CC(Cl)CP + Cl | -1.174 |